Bonds broken and formed (calculated, gas phase, 298.15 K, bond dissociation enthalpies in kJ/mol, ±2 kJ/mol)

NC(=O)c1cc(C(=O)O)ccn1 + ammonia, N -> NC(=O)c1ccnc(C(N)=O)c1 + water, O
Broken: C-O in NC(=O)c1cc(C(=O)O)ccn1 463, N-H in ammonia, N 449
Formed: C-N in NC(=O)c1ccnc(C(N)=O)c1 421, O-H in water, O 496
ΔH = 912 - 917 = -5 kJ/mol